# Conformers, computed (gas phase, atoms numbered as in the SMILES, hydrogens last, ±0.1 kcal/mol)

## C=C[C@@H](S)O/C=C\C#N

conformer  shape                                                                     relative energy (kcal/mol)
1          C1-C2-C3-S4 -121°; C2-C3-S4-H14 51°; C2-C3-O5-C6 171°; C3-O5-C6-C7 -174°  0.00
2          C1-C2-C3-S4 111°; C2-C3-S4-H14 54°; C2-C3-O5-C6 171°; C3-O5-C6-C7 -177°   1.28
3          C1-C2-C3-S4 18°; C2-C3-S4-H14 55°; C2-C3-O5-C6 166°; C3-O5-C6-C7 179°     1.28
4          C1-C2-C3-S4 21°; C2-C3-S4-H14 -142°; C2-C3-O5-C6 162°; C3-O5-C6-C7 -6°    1.61
5          C1-C2-C3-S4 120°; C2-C3-S4-H14 -176°; C2-C3-O5-C6 -62°; C3-O5-C6-C7 168°  2.07

16
C=C[C@@H](S)O/C=C\C#N conformer 1, 0.00 kcal/mol
C 1.672 0.379 1.696
C 2.002 -0.013 0.467
C 1.017 -0.267 -0.626
S 1.122 -1.982 -1.228
O -0.275 0.078 -0.156
C -1.259 0.085 -1.069
C -2.493 0.502 -0.758
C -2.821 0.965 0.548
N -3.096 1.347 1.607
H 0.646 0.556 1.978
H 2.440 0.531 2.440
H 3.032 -0.191 0.191
H 1.258 0.335 -1.506
H 1.036 -2.539 -0.014
H -1.018 -0.275 -2.061
H -3.264 0.489 -1.510

16
C=C[C@@H](S)O/C=C\C#N conformer 2, 1.28 kcal/mol
C 1.887 2.262 0.344
C 0.992 1.571 -0.356
C -0.172 0.885 0.270
S -1.756 1.670 -0.156
O -0.114 -0.479 -0.144
C -0.974 -1.316 0.460
C -0.977 -2.630 0.200
C -0.079 -3.226 -0.730
N 0.643 -3.731 -1.483
H 2.710 2.762 -0.142
H 1.814 2.349 1.420
H 1.067 1.476 -1.432
H -0.115 0.946 1.359
H -1.569 1.609 -1.480
H -1.675 -0.882 1.160
H -1.684 -3.265 0.709

16
C=C[C@@H](S)O/C=C\C#N conformer 3, 1.28 kcal/mol
C -2.246 -1.291 1.550
C -1.318 -0.379 1.277
C 0.027 -0.648 0.673
S 0.217 -2.243 -0.153
O 0.279 0.457 -0.198
C 1.541 0.583 -0.638
C 1.902 1.570 -1.467
C 0.974 2.537 -1.949
N 0.233 3.332 -2.350
H -2.099 -2.337 1.325
H -3.176 -0.997 2.013
H -1.483 0.665 1.511
H 0.793 -0.659 1.455
H -0.833 -2.083 -0.968
H 2.259 -0.151 -0.294
H 2.929 1.643 -1.787

16
C=C[C@@H](S)O/C=C\C#N conformer 4, 1.61 kcal/mol
C 2.802 1.047 -0.296
C 1.937 0.037 -0.294
C 0.458 0.145 -0.068
S -0.179 1.804 -0.395
O -0.110 -0.830 -0.963
C -1.354 -1.279 -0.797
C -2.267 -1.087 0.174
C -2.144 -0.303 1.352
N -2.082 0.332 2.321
H 3.856 0.859 -0.437
H 2.483 2.069 -0.153
H 2.280 -0.980 -0.438
H 0.211 -0.123 0.958
H -1.057 1.826 0.613
H -1.625 -1.922 -1.621
H -3.210 -1.595 0.044

## CP(C)/N=C/C=C/C(N)=O

conformer  shape                                                                    relative energy (kcal/mol)
1          C1-P2-N4-C5 -133°; N4-C5-C6-C7 180°; C6-C7-C8-N9 180°; C7-C8-N9-H20 -1°  0.00
2          C1-P2-N4-C5 139°; N4-C5-C6-C7 -180°; C6-C7-C8-N9 20°; C7-C8-N9-H20 20°   0.67
3          C1-P2-N4-C5 125°; N4-C5-C6-C7 1°; C6-C7-C8-N9 179°; C7-C8-N9-H20 -177°   1.46

## CP(C)/N=C/C=C\C(N)=O

conformer  shape                                                                                                  relative energy (kcal/mol)
1          C1-P2-N4-C5 -31°; N4-C5-C6-C7 -179°; C6-C7-C8-N9 -174°; C7-C8-N9-H20 175°                              0.00
2          C1-P2-N4-C5 132°; N4-C5-C6-C7 177°; C6-C7-C8-N9 179°; C7-C8-N9-H20 179°                                0.00
3          C1-P2-N4-C5 -119°; N4-C5-C6-C7 17°; C6-C7-C8-N9 -16°; C7-C8-N9-H20 6°; hydrogen bond N9-H···N4 1.85 Å  2.40
4          C1-P2-N4-C5 113°; N4-C5-C6-C7 -178°; C6-C7-C8-N9 50°; C7-C8-N9-H20 14°                                 3.30